Torsional energies (calculated, isolated molecules, the rest relaxed at each angle, atoms numbered as in the SMILES, hydrogens last, machine-learned potential, ±0.1 kcal/mol):

**CC(C)[C@@H]1CC(=O)OC1=O**

C1-C2-C4-C5 angle (degrees): relative energy (kcal/mol)
-150: 3.7
-120: 4.9
-90: 1.4
-60: 0.0
-30: 3.8
0: 6.8
30: 3.1
60: 0.1
90: 2.3
120: 4.5
150: 1.8
180: 1.2

**FC(F)(F)c1ccc(C2CCCCC2)cc1**

F1-C2-C5-C6 angle (degrees): relative energy (kcal/mol)
-150: 0.0
-120: 0.0
-90: 0.0
-60: 0.1
-30: 0.0
0: 0.0
30: 0.0
60: 0.1
90: 0.0
120: 0.0
150: 0.0
180: 0.1

**C[Si](C)(C)CN=C=N**

C1-Si2-C5-N6 angle (degrees): relative energy (kcal/mol)
-150: 1.2
-120: 2.3
-90: 1.1
-60: 0.0
-30: 1.1
0: 2.3
30: 1.1
60: 0.0
90: 1.1
120: 2.3
150: 1.2
180: 0.0

**CC[C@@H](Cl)C(F)F**

C1-C2-C3-Cl4 angle (degrees): relative energy (kcal/mol)
-150: 3.9
-120: 6.6
-90: 3.5
-60: 1.5
-30: 2.6
0: 4.6
30: 2.6
60: 0.0
90: 1.2
120: 3.1
150: 1.9
180: 1.1

**C=C/C=N/O**

C1-C2-C3-N4 angle (degrees): relative energy (kcal/mol)
-150: 1.7
-120: 5.7
-90: 6.9
-60: 4.8
-30: 3.4
0: 3.3
30: 3.4
60: 4.8
90: 6.9
120: 5.7
150: 1.7
180: 0.0